Calculated reaction energies (isolated molecules, 298.15 K, ±0.4 to 1.2 kcal/mol)

reaction: type | reaction enthalpy (kcal/mol)
NC(=O)c1ccc2ccccc2n1 + chlorine, ClCl -> NC(=O)c1ccc2c(Cl)cccc2n1 + hydrogen chloride, Cl: chlorination of the aromatic ring | -28.8
NC(=O)c1ccc2ccccc2n1 + nitric acid, O[N+](=O)[O-] -> NC(=O)c1ccc2cccc([N+](=O)[O-])c2n1 + water, O: nitration of the aromatic ring with nitric acid | -24.4
NC(=O)c1ccc2ccccc2n1 + nitric acid, O[N+](=O)[O-] -> NC(=O)c1cc([N+](=O)[O-])c2ccccc2n1 + water, O: nitration of the aromatic ring with nitric acid | -24.2
NC(=O)c1ccc2ccccc2n1 + chlorine, ClCl -> NC(=O)c1cc(Cl)c2ccccc2n1 + hydrogen chloride, Cl: chlorination of the aromatic ring | -29.0
CCc1cccc(C(C)=O)c1 + methane, C -> ethane, CC + CC(=O)c1cccc(C)c1: exchange of groups with methane | 2.7
CCc1cccc(C(C)=O)c1 + hydrogen cyanide, C#N -> CCc1cccc(C(C)(O)C#N)c1: addition of hydrogen cyanide to the carbonyl group | -8.0
CCc1cccc(C(C)=O)c1 + methylamine, CN -> CCc1cccc(C(C)=NC)c1 + water, O: imine formation with methylamine | 0.5
CCc1cccc(C(C)=O)c1 + chlorine, ClCl -> CCc1cccc(C(=O)CCl)c1 + hydrogen chloride, Cl: chlorination of a saturated carbon | -24.1
CS(=O)(=O)c1ccnc(Br)n1 + chlorine, ClCl -> CS(=O)(=O)c1cc(Cl)nc(Br)n1 + hydrogen chloride, Cl: chlorination of the aromatic ring | -29.2
CS(=O)(=O)c1ccnc(Br)n1 + nitric acid, O[N+](=O)[O-] -> CS(=O)(=O)c1nc(Br)ncc1[N+](=O)[O-] + water, O: nitration of the aromatic ring with nitric acid | -15.8
CS(=O)(=O)c1ccnc(Br)n1 + nitric acid, O[N+](=O)[O-] -> CS(=O)(=O)c1cc([N+](=O)[O-])nc(Br)n1 + water, O: nitration of the aromatic ring with nitric acid | -22.9
CS(=O)(=O)c1ccnc(Br)n1 + chlorine, ClCl -> O=S(=O)(CCl)c1ccnc(Br)n1 + hydrogen chloride, Cl: chlorination of a saturated carbon | -22.6
COCC(=N)c1ccc(F)cc1 + methane, C -> CCOC + N=Cc1ccc(F)cc1: exchange of groups with methane | 5.0
COCC(=N)c1ccc(F)cc1 + chlorine, ClCl -> N=C(COCCl)c1ccc(F)cc1 + hydrogen chloride, Cl: chlorination of a saturated carbon | -32.1
COCC(=N)c1ccc(F)cc1 + chlorine, ClCl -> COCC(=N)c1ccc(F)cc1Cl + hydrogen chloride, Cl: chlorination of the aromatic ring | -25.9
COCC(=N)c1ccc(F)cc1 + nitric acid, O[N+](=O)[O-] -> COCC(=N)c1ccc(F)cc1[N+](=O)[O-] + water, O: nitration of the aromatic ring with nitric acid | -24.7
ClN1CCC(Br)CC1 + chlorine, ClCl -> ClN1CCC(Cl)(Br)CC1 + hydrogen chloride, Cl: chlorination of a saturated carbon | -27.9
ClN1CCC(Br)CC1 + ammonia, N -> NC1CCN(Cl)CC1 + hydrogen bromide, Br: exchange of bromine for amino | 4.7
ClN1CCC(Br)CC1 + hydrogen chloride, Cl -> ClC1CCN(Cl)CC1 + hydrogen bromide, Br: exchange of bromine for chlorine | 1.8
ClN1CCC(Br)CC1 + chlorine, ClCl -> ClC1CN(Cl)CCC1Br + hydrogen chloride, Cl: chlorination of a saturated carbon | -28.3
CC(=O)Nc1cnc(C=Cn2nc3c(n2)C(NN)CC3)[nH]1 + hydrogen bromide, Br -> CC(=O)Nc1cnc(CC(Br)n2nc3c(n2)C(NN)CC3)[nH]1: addition of hydrogen bromide to the C=C bond | -12.9
CC(=O)Nc1cnc(C=Cn2nc3c(n2)C(NN)CC3)[nH]1 + nitric acid, O[N+](=O)[O-] -> CC(=O)Nc1[nH]c(C=Cn2nc3c(n2)C(NN)CC3)nc1[N+](=O)[O-] + water, O: nitration of the aromatic ring with nitric acid | -33.0
CC(=O)Nc1cnc(C=Cn2nc3c(n2)C(NN)CC3)[nH]1 + chlorine, ClCl -> NNC1CCc2nn(C=Cc3ncc(NC(=O)CCl)[nH]3)nc21 + hydrogen chloride, Cl: chlorination of a saturated carbon | -24.6
CC(=O)Nc1cnc(C=Cn2nc3c(n2)C(NN)CC3)[nH]1 + hydrogen bromide, Br -> CC(=O)Nc1cnc(C(Br)Cn2nc3c(n2)C(NN)CC3)[nH]1: addition of hydrogen bromide to the C=C bond | -9.3
O=C1CNC(=O)N1 + chlorine, ClCl -> O=C1NC(=O)C(Cl)N1 + hydrogen chloride, Cl: chlorination of a saturated carbon | -27.0
Nc1ccc(C2=CC(Br)C2)cc1 + chlorine, ClCl -> Nc1ccc(C2=CC(Cl)(Br)C2)cc1 + hydrogen chloride, Cl: chlorination of a saturated carbon | -28.0
Nc1ccc(C2=CC(Br)C2)cc1 + nitric acid, O[N+](=O)[O-] -> Nc1ccc(C2=CC(Br)C2)cc1[N+](=O)[O-] + water, O: nitration of the aromatic ring with nitric acid | -32.0
Nc1ccc(C2=CC(Br)C2)cc1 + ammonia, N -> Nc1ccc(C2=CC(N)C2)cc1 + hydrogen bromide, Br: exchange of bromine for amino | 5.1
Nc1ccc(C2=CC(Br)C2)cc1 + water, O -> Nc1ccc(C2(O)CC(Br)C2)cc1: addition of water to the C=C bond | -10.1
CC(C)(C)c1cnsc1 + nitric acid, O[N+](=O)[O-] -> CC(C)(C)c1csnc1[N+](=O)[O-] + water, O: nitration of the aromatic ring with nitric acid | -23.1
CC(C)(C)c1cnsc1 + nitric acid, O[N+](=O)[O-] -> CC(C)(C)c1cnsc1[N+](=O)[O-] + water, O: nitration of the aromatic ring with nitric acid | -20.4
CC(C)(C)c1cnsc1 + chlorine, ClCl -> CC(C)(C)c1cnsc1Cl + hydrogen chloride, Cl: chlorination of the aromatic ring | -24.3
CC(C)(C)c1cnsc1 + methane, C -> ethane, CC + CC(C)c1cnsc1: exchange of groups with methane | 5.1
N#CCOC=CCCl + bromine, BrBr -> N#CCOC(Br)C(Br)CCl: addition of bromine to the C=C bond | -25.8
N#CCOC=CCCl + methane, C -> C=COCC#N + chloroethane, CCCl: exchange of groups with methane | 2.8
N#CCOC=CCCl + chlorine, ClCl -> N#CCOC=CC(Cl)Cl + hydrogen chloride, Cl: chlorination of a saturated carbon | -25.5
N#CCOC=CCCl + water, O -> N#CCOC(O)CCCl: addition of water to the C=C bond | -16.9
FC=CCCl + water, O -> OCC=CF + hydrogen chloride, Cl: exchange of chlorine for hydroxyl | 5.5
FC=CCCl + chlorine, ClCl -> FC=CC(Cl)Cl + hydrogen chloride, Cl: chlorination of a saturated carbon | -25.9
FC=CCCl + hydrogen, [H][H] -> FCCCCl: hydrogenation of the C=C bond | -30.8
FC=CCCl + water, O -> OC(CF)CCl: addition of water to the C=C bond | -11.9
CSCC(=O)CCc1ccccc1 + methane, C -> CCC(=O)CSC + toluene, Cc1ccccc1: exchange of groups with methane | 4.5
CSCC(=O)CCc1ccccc1 + chlorine, ClCl -> O=C(CCc1ccccc1)CSCCl + hydrogen chloride, Cl: chlorination of a saturated carbon | -25.3
CSCC(=O)CCc1ccccc1 + methane, C -> CC(=O)CCc1ccccc1 + dimethyl sulfide, CSC: exchange of groups with methane | 4.9
CSCC(=O)CCc1ccccc1 + methylamine, CN -> CN=C(CCc1ccccc1)CSC + water, O: imine formation with methylamine | 0.9